**Conformers, computed (isolated molecules, atoms numbered as in the SMILES, hydrogens last, ±0.1 kcal/mol)**

C1CNCN[C@@]23CCNC[C@H]2CS[C@@H]3C1

conformer: shape | ΔE (kcal/mol)
1: N5 on C6 axial; C14 on C6 equatorial; C12 on C11 equatorial | 0.00
2: N5 on C6 axial; C14 on C6 equatorial; C12 on C11 equatorial | 0.75
3: N5 on C6 axial; C14 on C6 equatorial; C12 on C11 equatorial | 2.23
4: differs in other angles | 3.34
5: N5 on C6 axial; C14 on C6 equatorial; C12 on C11 equatorial | 4.43

C1CNCOC1

conformer: shape; ΔE (kcal/mol)
1: differs in other angles; 0.00
2: differs in other angles; 3.11
3: differs in other angles; 6.14

C1CNCS[C@@H](N[C@@H]2CC[C@@H]3COCN[C@H]3C2)C1

conformer: shape | ΔE (kcal/mol)
1: S5-C6-N7-C8 61°; C6-N7-C8-C9 -114° | 0.00
2: S5-C6-N7-C8 -171°; C6-N7-C8-C9 -179° | 0.14
3: S5-C6-N7-C8 -77°; C6-N7-C8-C9 -70° | 0.20
4: S5-C6-N7-C8 49°; C6-N7-C8-C9 -169° | 0.39
5: S5-C6-N7-C8 -73°; C6-N7-C8-C9 -72° | 0.83

C1CNCS[C@@H](N[C@H]2CC[C@@H]3COCN[C@@H]3C2)C1

1: S5-C6-N7-C8 -57°; C6-N7-C8-C9 170°; N7 on C8 equatorial; C12 on C11 equatorial; N15 on C16 axial; C10 on C11 axial; C17 on C16 equatorial | 0.00
2: S5-C6-N7-C8 -62°; C6-N7-C8-C9 165°; N7 on C8 equatorial; C12 on C11 equatorial; N15 on C16 axial; C10 on C11 axial; C17 on C16 equatorial | 1.43
3: S5-C6-N7-C8 -90°; C6-N7-C8-C9 59°; N7 on C8 equatorial; C12 on C11 equatorial; N15 on C16 axial; C10 on C11 axial; C17 on C16 equatorial | 2.92
4: S5-C6-N7-C8 -141°; C6-N7-C8-C9 74°; N7 on C8 equatorial; C12 on C11 equatorial; N15 on C16 axial; C10 on C11 axial; C17 on C16 equatorial | 3.72
5: S5-C6-N7-C8 75°; C6-N7-C8-C9 88°; N7 on C8 equatorial; C12 on C11 equatorial; N15 on C16 axial; C10 on C11 axial; C17 on C16 equatorial | 6.57

C1C[C@@H]2CCNC[C@@H](CO[C@@H]3CCCNCS3)[C@H]2C1

1: C7-C8-C9-O10 75°; C8-C9-O10-C11 -179°; C9-O10-C11-C12 -162° | 0.00
2: C7-C8-C9-O10 68°; C8-C9-O10-C11 172°; C9-O10-C11-C12 -166° | 0.67
3: C7-C8-C9-O10 -60°; C8-C9-O10-C11 171°; C9-O10-C11-C12 -172° | 1.35
4: C7-C8-C9-O10 70°; C8-C9-O10-C11 167°; C9-O10-C11-C12 -161° | 3.99
5: C7-C8-C9-O10 -64°; C8-C9-O10-C11 163°; C9-O10-C11-C12 -172° | 4.62

C1C[C@@H]2CCNC[C@@H](CO[C@H]3CCCNCS3)[C@H]2C1

1: C7-C8-C9-O10 -53°; C8-C9-O10-C11 177°; C9-O10-C11-C12 163° | 0.00
2: C7-C8-C9-O10 -50°; C8-C9-O10-C11 172°; C9-O10-C11-C12 171° | 3.39
3: C7-C8-C9-O10 -72°; C8-C9-O10-C11 171°; C9-O10-C11-C12 162° | 3.83
4: C7-C8-C9-O10 71°; C8-C9-O10-C11 179°; C9-O10-C11-C12 159°; hydrogen bond N6-H···O10 2.09 Å | 5.41